Proton affinities, calculated (isolated molecules, 298.15 K, from a machine-learned potential, ±0.02 eV)

**NC(=O)C1CCCC(ON=O)C1**

ion formed: atom, proton affinity (eV)
NC(=[OH+])C1CCCC(ON=O)C1: O, 9.174

**OCc1ccc(-c2ccccc2)nc1**

OCc1ccc(-c2ccccc2)[nH+]c1: N, 10.071
[OH2+]Cc1ccc(-c2ccccc2)nc1: O, 8.231

**CCC=CCCN**

CCC=CCC[NH3+]: N, 9.706

**CC(=O)c1cnc(C(C)(C)C)nc1**

CC(=O)c1cnc(C(C)(C)C)[nH+]c1: N, 9.543
CC(=[OH+])c1cnc(C(C)(C)C)nc1: O, 8.628

**COC(=O)c1cncc(Br)c1**

COC(=O)c1c[nH+]cc(Br)c1: N, 9.377
COC(=[OH+])c1cncc(Br)c1: O, 8.404
C[OH+]C(=O)c1cncc(Br)c1: O, 7.454